# Heats of reaction, calculated (isolated molecules, 298.15 K, from a machine-learned potential, ±0.8 kcal/mol)

{"reaction": "CC(=O)C1CCN(Cc2ccccc2)C1 + NO -> CC(=NO)C1CCN(Cc2ccccc2)C1 + O", "type": "oxime formation", "reaction_enthalpy_kcal_per_mol": -11.4, "delta_g_kcal_per_mol": -9.4}
{"reaction": "CC(=O)C1CCN(Cc2ccccc2)C1 + O -> CC(O)(O)C1CCN(Cc2ccccc2)C1", "type": "hydration of the carbonyl group", "reaction_enthalpy_kcal_per_mol": -7.3, "delta_g_kcal_per_mol": 5.6}
{"reaction": "CC(=O)C1CCN(Cc2ccccc2)C1 + C#N -> CC(O)(C#N)C1CCN(Cc2ccccc2)C1", "type": "addition of hydrogen cyanide to the carbonyl group", "reaction_enthalpy_kcal_per_mol": -14.7, "delta_g_kcal_per_mol": -1.9}
{"reaction": "CC(=O)C1CCN(Cc2ccccc2)C1 + O[N+](=O)[O-] -> CC(=O)C1CCN(Cc2ccc([N+](=O)[O-])cc2)C1 + O", "type": "nitration of the aromatic ring with nitric acid", "reaction_enthalpy_kcal_per_mol": -30.8, "delta_g_kcal_per_mol": -29.2}
{"reaction": "CC(=O)C1CCN(Cc2ccccc2)C1 + CN -> CN=C(C)C1CCN(Cc2ccccc2)C1 + O", "type": "imine formation with methylamine", "reaction_enthalpy_kcal_per_mol": -0.6, "delta_g_kcal_per_mol": 1.0}
{"reaction": "CC(=O)C1CCN(Cc2ccccc2)C1 + C -> CC1CCN(Cc2ccccc2)C1 + CC=O", "type": "exchange of groups with methane", "reaction_enthalpy_kcal_per_mol": 9.6, "delta_g_kcal_per_mol": 7.5}
{"reaction": "CC(=O)C1CCN(Cc2ccccc2)C1 + ClCl -> CC(=O)C1CCN(Cc2ccc(Cl)cc2)C1 + Cl", "type": "chlorination of the aromatic ring", "reaction_enthalpy_kcal_per_mol": -29.5, "delta_g_kcal_per_mol": -28.5}
{"reaction": "CC(=O)C1CCN(Cc2ccccc2)C1 + C -> CC + O=CC1CCN(Cc2ccccc2)C1", "type": "exchange of groups with methane", "reaction_enthalpy_kcal_per_mol": 9.5, "delta_g_kcal_per_mol": 8.7}
{"reaction": "O=C(NC1CC2CCCC2N1)c1ccnnc1 + C -> Cc1ccnnc1 + O=CNC1CC2CCCC2N1", "type": "exchange of groups with methane", "reaction_enthalpy_kcal_per_mol": 7.6, "delta_g_kcal_per_mol": 4.0}
{"reaction": "O=C(NC1CC2CCCC2N1)c1ccnnc1 + O -> NC1CC2CCCC2N1 + O=C(O)c1ccnnc1", "type": "hydrolysis of the C(=O)-N bond", "reaction_enthalpy_kcal_per_mol": 7.8, "delta_g_kcal_per_mol": 6.0}
{"reaction": "O=C(NC1CC2CCCC2N1)c1ccnnc1 + ClCl -> O=C(NC1CC2CCCC2N1)c1cnncc1Cl + Cl", "type": "chlorination of the aromatic ring", "reaction_enthalpy_kcal_per_mol": -26.1, "delta_g_kcal_per_mol": -25.4}
{"reaction": "O=C(NC1CC2CCCC2N1)c1ccnnc1 + O[N+](=O)[O-] -> O=C(NC1CC2CCCC2N1)c1ccnnc1[N+](=O)[O-] + O", "type": "nitration of the aromatic ring with nitric acid", "reaction_enthalpy_kcal_per_mol": -21.2, "delta_g_kcal_per_mol": -19.7}
{"reaction": "O=C(NC1CC2CCCC2N1)c1ccnnc1 + ClCl -> O=C(NC1(Cl)CC2CCCC2N1)c1ccnnc1 + Cl", "type": "chlorination of a saturated carbon", "reaction_enthalpy_kcal_per_mol": -33.0, "delta_g_kcal_per_mol": -32.3}
{"reaction": "O=C(NC1CC2CCCC2N1)c1ccnnc1 + O[N+](=O)[O-] -> O=C(NC1CC2CCCC2N1)c1cnncc1[N+](=O)[O-] + O", "type": "nitration of the aromatic ring with nitric acid", "reaction_enthalpy_kcal_per_mol": -20.1, "delta_g_kcal_per_mol": -18.7}
{"reaction": "O=C(NC1CC2CCCC2N1)c1ccnnc1 + ClCl -> O=C(NC1CC2CCCC2(Cl)N1)c1ccnnc1 + Cl", "type": "chlorination of a saturated carbon", "reaction_enthalpy_kcal_per_mol": -36.1, "delta_g_kcal_per_mol": -35.4}
{"reaction": "O=C(NC1CC2CCCC2N1)c1ccnnc1 + ClCl -> O=C(NC1CC2CCCC2N1)c1cnnc(Cl)c1 + Cl", "type": "chlorination of the aromatic ring", "reaction_enthalpy_kcal_per_mol": -28.5, "delta_g_kcal_per_mol": -27.9}
{"reaction": "CC(N)C(=O)OCC=O + NO -> CC(N)C(=O)OCC=NO + O", "type": "oxime formation", "reaction_enthalpy_kcal_per_mol": -11.5, "delta_g_kcal_per_mol": -10.0}
{"reaction": "CC(N)C(=O)OCC=O + OO -> CC(N)C(=O)OCC(=O)O + O", "type": "oxidation of the C(=O)-H group with hydrogen peroxide", "reaction_enthalpy_kcal_per_mol": -88.3, "delta_g_kcal_per_mol": -86.9}
{"reaction": "CC(N)C(=O)OCC=O + ClCl -> NC(CCl)C(=O)OCC=O + Cl", "type": "chlorination of a saturated carbon", "reaction_enthalpy_kcal_per_mol": -28.1, "delta_g_kcal_per_mol": -27.2}
{"reaction": "CC(N)C(=O)OCC=O + O -> CC(N)C(=O)OCC(O)O", "type": "hydration of the carbonyl group", "reaction_enthalpy_kcal_per_mol": -8.6, "delta_g_kcal_per_mol": 3.1}
{"reaction": "CC(N)C(=O)OCC=O + C -> CC=O + COC(=O)C(C)N", "type": "exchange of groups with methane", "reaction_enthalpy_kcal_per_mol": 2.2, "delta_g_kcal_per_mol": -0.4}
{"reaction": "CC(N)C(=O)OCC=O + O -> CC(N)C(=O)O + O=CCO", "type": "hydrolysis of the C(=O)-O bond", "reaction_enthalpy_kcal_per_mol": 1.2, "delta_g_kcal_per_mol": -0.2}
{"reaction": "CC(N)C(=O)OCC=O + [H][H] -> CC(N)C(=O)OCCO", "type": "hydrogenation of the C=O bond", "reaction_enthalpy_kcal_per_mol": -19.7, "delta_g_kcal_per_mol": -10.8}
{"reaction": "CC(N)C(=O)OCC=O + CO -> COC(O)COC(=O)C(C)N", "type": "addition of methanol to the carbonyl group", "reaction_enthalpy_kcal_per_mol": -13.0, "delta_g_kcal_per_mol": -0.4}
{"reaction": "[N-]=[N+]=Nc1ncccc1C1CC1 + ClCl -> [N-]=[N+]=Nc1ncccc1C1(Cl)CC1 + Cl", "type": "chlorination of a saturated carbon", "reaction_enthalpy_kcal_per_mol": -28.0, "delta_g_kcal_per_mol": -27.1}
{"reaction": "[N-]=[N+]=Nc1ncccc1C1CC1 + O[N+](=O)[O-] -> [N-]=[N+]=Nc1nccc([N+](=O)[O-])c1C1CC1 + O", "type": "nitration of the aromatic ring with nitric acid", "reaction_enthalpy_kcal_per_mol": -24.8, "delta_g_kcal_per_mol": -23.3}
{"reaction": "[N-]=[N+]=Nc1ncccc1C1CC1 + ClCl -> [N-]=[N+]=Nc1ncc(Cl)cc1C1CC1 + Cl", "type": "chlorination of the aromatic ring", "reaction_enthalpy_kcal_per_mol": -28.1, "delta_g_kcal_per_mol": -27.7}
{"reaction": "[N-]=[N+]=Nc1ncccc1C1CC1 + C#C -> c1cnc(-n2ccnn2)c(C2CC2)c1", "type": "addition of acetylene to the azide", "reaction_enthalpy_kcal_per_mol": -60.4, "delta_g_kcal_per_mol": -47.5}
{"reaction": "[N-]=[N+]=Nc1ncccc1C1CC1 + ClCl -> [N-]=[N+]=Nc1ncccc1C1CC1Cl + Cl", "type": "chlorination of a saturated carbon", "reaction_enthalpy_kcal_per_mol": -28.0, "delta_g_kcal_per_mol": -27.4}
{"reaction": "[N-]=[N+]=Nc1ncccc1C1CC1 + [H][H] -> Nc1ncccc1C1CC1 + N#N", "type": "reduction of the azide with hydrogen", "reaction_enthalpy_kcal_per_mol": -80.6, "delta_g_kcal_per_mol": -82.3}
{"reaction": "[N-]=[N+]=Nc1ncccc1C1CC1 + [H][H] -> CCCc1cccnc1N=[N+]=[N-]", "type": "opening of the three-membered ring with hydrogen", "reaction_enthalpy_kcal_per_mol": -36.9, "delta_g_kcal_per_mol": -29.2}
{"reaction": "[N-]=[N+]=Nc1ncccc1C1CC1 + ClCl -> [N-]=[N+]=Nc1nccc(Cl)c1C1CC1 + Cl", "type": "chlorination of the aromatic ring", "reaction_enthalpy_kcal_per_mol": -27.7, "delta_g_kcal_per_mol": -27.0}
{"reaction": "CCCC(=O)NCBr + O -> CCCC(=O)O + NCBr", "type": "hydrolysis of the C(=O)-N bond", "reaction_enthalpy_kcal_per_mol": 1.1, "delta_g_kcal_per_mol": 0.1}
{"reaction": "CCCC(=O)NCBr + C -> CCCC + O=CNCBr", "type": "exchange of groups with methane", "reaction_enthalpy_kcal_per_mol": 10.3, "delta_g_kcal_per_mol": 8.7}
{"reaction": "CCCC(=O)NCBr + ClCl -> CC(Cl)CC(=O)NCBr + Cl", "type": "chlorination of a saturated carbon", "reaction_enthalpy_kcal_per_mol": -32.0, "delta_g_kcal_per_mol": -30.4}
{"reaction": "CCCC(=O)NCBr + N -> CCCC(=O)NCN + Br", "type": "exchange of bromine for amino", "reaction_enthalpy_kcal_per_mol": 1.4, "delta_g_kcal_per_mol": 2.2}
{"reaction": "CCCC(=O)NCBr + Cl -> CCCC(=O)NCCl + Br", "type": "exchange of bromine for chlorine", "reaction_enthalpy_kcal_per_mol": 1.7, "delta_g_kcal_per_mol": 1.9}
{"reaction": "CCCC(=O)NCBr + ClCl -> CCCC(=O)NC(Cl)Br + Cl", "type": "chlorination of a saturated carbon", "reaction_enthalpy_kcal_per_mol": -25.7, "delta_g_kcal_per_mol": -24.7}
{"reaction": "CS(=O)CC(=O)NCOC(F)(F)F + C -> CCS(C)=O + O=CNCOC(F)(F)F", "type": "exchange of groups with methane", "reaction_enthalpy_kcal_per_mol": 12.7, "delta_g_kcal_per_mol": 9.0}
{"reaction": "CS(=O)CC(=O)NCOC(F)(F)F + ClCl -> CS(=O)CC(=O)NC(Cl)OC(F)(F)F + Cl", "type": "chlorination of a saturated carbon", "reaction_enthalpy_kcal_per_mol": -26.3, "delta_g_kcal_per_mol": -25.6}
{"reaction": "CS(=O)CC(=O)NCOC(F)(F)F + O -> CS(=O)CC(=O)O + NCOC(F)(F)F", "type": "hydrolysis of the C(=O)-N bond", "reaction_enthalpy_kcal_per_mol": 4.7, "delta_g_kcal_per_mol": 2.5}
{"reaction": "CS(=O)CC(=O)NCOC(F)(F)F + ClCl -> CS(=O)C(Cl)C(=O)NCOC(F)(F)F + Cl", "type": "chlorination of a saturated carbon", "reaction_enthalpy_kcal_per_mol": -22.9, "delta_g_kcal_per_mol": -22.4}
{"reaction": "CS(=O)CC(=O)NCOC(F)(F)F + C -> CC(=O)NCOC(F)(F)F + CS(C)=O", "type": "exchange of groups with methane", "reaction_enthalpy_kcal_per_mol": 6.3, "delta_g_kcal_per_mol": 2.2}